Computed bond strengths (isolated molecules, 298.15 K, ±1.9 kJ/mol)

O=C(CCl)CCO

bond: radicals formed | bond dissociation enthalpy (kJ/mol)
C-Cl: [CH2]C(=O)CCO + [Cl] (chlorine atom) | 316.5
C-C: O=[C]CCO + [CH2]Cl | 337.1
C-C: [CH2]C(=O)CCl + [CH2]O | 344.5
C-C: O=[C]CCl + [CH2]CO | 360.5
C-H: O=C([CH]Cl)CCO + [H] (hydrogen atom) | 372.9
C-H: O=C([CH]CO)CCl + [H] (hydrogen atom) | 390.1
C-H: O=C(CCl)C[CH]O + [H] (hydrogen atom) | 398.4
C-O: [CH2]CC(=O)CCl + [OH] (hydroxyl radical) | 401.3
O-H: [O]CCC(=O)CCl + [H] (hydrogen atom) | 449.5

O=C(CO)CC(O)S

C-S: O=C(CO)C[CH]O + [SH] (sulfanyl radical) | 294.0
C-C: [CH2]C(=O)CO + O[CH]S | 327.8
C-H: O=C([CH]O)CC(O)S + [H] (hydrogen atom) | 332.4
C-C: O=[C]CC(O)S + [CH2]O | 348.7
C-C: O=[C]CO + [CH2]C(O)S | 359.7
S-H: O=C(CO)CC(O)[S] + [H] (hydrogen atom) | 367.0
C-O: [CH2]C(=O)CC(O)S + [OH] (hydroxyl radical) | 373.7
C-O: O=C(CO)C[CH]S + [OH] (hydroxyl radical) | 378.1
C-H: O=C(CO)C[C](O)S + [H] (hydrogen atom) | 384.4
C-H: O=C([CH]C(O)S)CO + [H] (hydrogen atom) | 389.0
O-H: [O]C(S)CC(=O)CO + [H] (hydrogen atom) | 438.1
O-H: [O]CC(=O)CC(O)S + [H] (hydrogen atom) | 451.9

O=C(CS)CCO

C-S: [CH2]C(=O)CCO + [SH] (sulfanyl radical) | 285.5
C-C: O=[C]CCO + [CH2]S | 326.6
C-H: O=C([CH]S)CCO + [H] (hydrogen atom) | 340.8
C-C: [CH2]C(=O)CS + [CH2]O | 347.9
C-C: O=[C]CS + [CH2]CO | 362.8
S-H: O=C(C[S])CCO + [H] (hydrogen atom) | 367.5
C-H: O=C([CH]CO)CS + [H] (hydrogen atom) | 392.4
C-H: O=C(CS)C[CH]O + [H] (hydrogen atom) | 397.0
C-O: [CH2]CC(=O)CS + [OH] (hydroxyl radical) | 402.4
O-H: [O]CCC(=O)CS + [H] (hydrogen atom) | 450.4

CC(=O)CC(O)CC=O

C-C: CC(=O)C[CH]O + [CH2]C=O | 335.0
C-C: [CH2]C(C)=O + O=CC[CH]O | 343.9
C-C: [CH2]C(O)CC(C)=O + [CH]=O (formyl radical) | 355.7
C-C: C[C]=O (acetyl radical) + [CH2]C(O)CC=O | 358.1
C-C: [CH3] (methyl radical) + O=[C]CC(O)CC=O | 358.5
C-H: CC(=O)CC(O)C[C]=O + [H] (hydrogen atom) | 375.2
C-H: CC(=O)CC(O)[CH]C=O + [H] (hydrogen atom) | 387.0
C-H: CC(=O)C[C](O)CC=O + [H] (hydrogen atom) | 391.4
C-H: CC(=O)[CH]C(O)CC=O + [H] (hydrogen atom) | 394.4
C-H: [CH2]C(=O)CC(O)CC=O + [H] (hydrogen atom) | 405.4
C-O: CC(=O)C[CH]CC=O + [OH] (hydroxyl radical) | 408.9
O-H: CC(=O)CC([O])CC=O + [H] (hydrogen atom) | 456.4

CC(C)(C)C(O)CC=O

C-C: CC(C)(C)[CH]O + [CH2]C=O | 339.9
C-C: C[C](C)C (tert-butyl radical) + O=CC[CH]O | 347.6
C-C: [CH2]C(O)C(C)(C)C + [CH]=O (formyl radical) | 357.2
C-C: [CH3] (methyl radical) + C[C](C)C(O)CC=O | 366.2
C-H: CC(C)(C)C(O)C[C]=O + [H] (hydrogen atom) | 376.3
C-H: CC(C)(C)C(O)[CH]C=O + [H] (hydrogen atom) | 384.5
C-H: CC(C)(C)[C](O)CC=O + [H] (hydrogen atom) | 393.4
C-O: CC(C)(C)[CH]CC=O + [OH] (hydroxyl radical) | 408.0
C-H: [CH2]C(C)(C)C(O)CC=O + [H] (hydrogen atom) | 425.0
O-H: CC(C)(C)C([O])CC=O + [H] (hydrogen atom) | 450.9

CC(C)C(O)CC=O

C-C: CC(C)[CH]O + [CH2]C=O | 340.8
C-C: C[CH]C (isopropyl radical) + O=CC[CH]O | 354.0
C-C: [CH2]C(O)C(C)C + [CH]=O (formyl radical) | 358.3
C-C: [CH3] (methyl radical) + C[CH]C(O)CC=O | 372.1
C-H: CC(C)C(O)C[C]=O + [H] (hydrogen atom) | 376.5
C-H: CC(C)C(O)[CH]C=O + [H] (hydrogen atom) | 389.1
C-H: CC(C)[C](O)CC=O + [H] (hydrogen atom) | 394.1
C-O: CC(C)[CH]CC=O + [OH] (hydroxyl radical) | 407.8
C-H: C[C](C)C(O)CC=O + [H] (hydrogen atom) | 408.2
C-H: [CH2]C(C)C(O)CC=O + [H] (hydrogen atom) | 424.1
O-H: CC(C)C([O])CC=O + [H] (hydrogen atom) | 450.6